## Computed enthalpies of isomers (isolated molecules, 298.15 K, machine-learned potential, ±0.19 kcal/mol)

### C10H13N3O2

isomer: ΔH relative to the lowest isomer listed (kcal/mol)
O=C(Oc1ccn[nH]1)N1C[C@@H]2CCC[C@H]21: 28.5
O=C(Oc1ccn[nH]1)N1C[C@@H]2CCC[C@@H]21: 0.0

### C7H12O2

C=C[C@@H]1CO[C@H](CO)C1: 0.0
C=C[C@@H]1CO[C@@H](CO)C1: 0.0

### C4H7N3O

N#CCC/C(N)=N\O: 3.6
N#CCC/C(N)=N/O: 0.0